**Tautomers (computed, gas phase, 298.15 K, ±1.4 to 3 kJ/mol)**

{"tautomer_a": "CC(O)=Nc1ccc2ccc(C3CC3)nc2c1", "tautomer_b": "CC(=O)Nc1ccc2ccc(C3CC3)nc2c1", "delta_h_a_to_b_kj_per_mol": -42, "delta_g_a_to_b_kj_per_mol": -43}
{"tautomer_a": "C=C(O)N=c1ccc2ccc(C3CC3)[nH]c-2c1", "tautomer_b": "CC(=O)Nc1ccc2ccc(C3CC3)nc2c1", "delta_h_a_to_b_kj_per_mol": -188, "delta_g_a_to_b_kj_per_mol": -191}
{"tautomer_a": "C=C(O)Nc1ccc2ccc(C3CC3)nc2c1", "tautomer_b": "CC(=O)Nc1ccc2ccc(C3CC3)nc2c1", "delta_h_a_to_b_kj_per_mol": -99, "delta_g_a_to_b_kj_per_mol": -102}
{"tautomer_a": "CC(=O)N=c1ccc2ccc(C3CC3)[nH]c-2c1", "tautomer_b": "CC(=O)Nc1ccc2ccc(C3CC3)nc2c1", "delta_h_a_to_b_kj_per_mol": -113, "delta_g_a_to_b_kj_per_mol": -114}
{"tautomer_a": "C=C(O)N(C)CC(=O)OC", "tautomer_b": "COC(=O)CN(C)C(C)=O", "delta_h_a_to_b_kj_per_mol": -102, "delta_g_a_to_b_kj_per_mol": -107}
{"tautomer_a": "COC(O)=CN(C)C(C)=O", "tautomer_b": "COC(=O)CN(C)C(C)=O", "delta_h_a_to_b_kj_per_mol": -92, "delta_g_a_to_b_kj_per_mol": -93}
{"tautomer_a": "C=C(O)N(C)C=C(O)OC", "tautomer_b": "COC(=O)CN(C)C(C)=O", "delta_h_a_to_b_kj_per_mol": -207, "delta_g_a_to_b_kj_per_mol": -208}
{"tautomer_a": "O=CC(CC1CO1)=[N+]([O-])O", "tautomer_b": "O=CC(CC1CO1)[N+](=O)[O-]", "delta_h_a_to_b_kj_per_mol": -8, "delta_g_a_to_b_kj_per_mol": -14}
{"tautomer_a": "O=[N+]([O-])C(=CO)CC1CO1", "tautomer_b": "O=CC(CC1CO1)[N+](=O)[O-]", "delta_h_a_to_b_kj_per_mol": -2, "delta_g_a_to_b_kj_per_mol": -7}
{"tautomer_a": "O=CC(O)OCO", "tautomer_b": "O=C(CO)OCO", "delta_h_a_to_b_kj_per_mol": -77, "delta_g_a_to_b_kj_per_mol": -76}
{"tautomer_a": "OC=C(O)OCO", "tautomer_b": "O=C(CO)OCO", "delta_h_a_to_b_kj_per_mol": -114, "delta_g_a_to_b_kj_per_mol": -114}
{"tautomer_a": "COC(=O)C(O)C=CC(=O)[SiH3]", "tautomer_b": "COC(=O)C(=O)CCC(=O)[SiH3]", "delta_h_a_to_b_kj_per_mol": -33, "delta_g_a_to_b_kj_per_mol": -33}
{"tautomer_a": "COC(=O)C(O)=CC=C(O)[SiH3]", "tautomer_b": "COC(=O)C(=O)CCC(=O)[SiH3]", "delta_h_a_to_b_kj_per_mol": -7, "delta_g_a_to_b_kj_per_mol": -10}
{"tautomer_a": "COC(O)C(=O)C=CC(=O)[SiH3]", "tautomer_b": "COC(=O)C(=O)CCC(=O)[SiH3]", "delta_h_a_to_b_kj_per_mol": -100, "delta_g_a_to_b_kj_per_mol": -98}
{"tautomer_a": "COC(=O)C(=O)CC=C(O)[SiH3]", "tautomer_b": "COC(=O)C(=O)CCC(=O)[SiH3]", "delta_h_a_to_b_kj_per_mol": -12, "delta_g_a_to_b_kj_per_mol": -17}
{"tautomer_a": "N=C(CO)C(=O)OCCl", "tautomer_b": "NC(C=O)C(=O)OCCl", "delta_h_a_to_b_kj_per_mol": -12, "delta_g_a_to_b_kj_per_mol": -14}
{"tautomer_a": "N=C(C=O)C(O)OCCl", "tautomer_b": "NC(C=O)C(=O)OCCl", "delta_h_a_to_b_kj_per_mol": -68, "delta_g_a_to_b_kj_per_mol": -70}
{"tautomer_a": "NC(C=O)=C(O)OCCl", "tautomer_b": "NC(C=O)C(=O)OCCl", "delta_h_a_to_b_kj_per_mol": -44, "delta_g_a_to_b_kj_per_mol": -47}
{"tautomer_a": "NC(=CO)C(=O)OCCl", "tautomer_b": "NC(C=O)C(=O)OCCl", "delta_h_a_to_b_kj_per_mol": 8, "delta_g_a_to_b_kj_per_mol": 7}
{"tautomer_a": "CC(=O)C=C(O)C=C(O)Br", "tautomer_b": "CC(=O)CC(=O)CC(=O)Br", "delta_h_a_to_b_kj_per_mol": -27, "delta_g_a_to_b_kj_per_mol": -32}
{"tautomer_a": "CC(O)=CC(=O)C=C(O)Br", "tautomer_b": "CC(=O)CC(=O)CC(=O)Br", "delta_h_a_to_b_kj_per_mol": -50, "delta_g_a_to_b_kj_per_mol": -57}
{"tautomer_a": "C=C(O)C=C(O)C=C(O)Br", "tautomer_b": "CC(=O)CC(=O)CC(=O)Br", "delta_h_a_to_b_kj_per_mol": -109, "delta_g_a_to_b_kj_per_mol": -114}
{"tautomer_a": "C=C(O)CC(O)=CC(=O)Br", "tautomer_b": "CC(=O)CC(=O)CC(=O)Br", "delta_h_a_to_b_kj_per_mol": -42, "delta_g_a_to_b_kj_per_mol": -49}
{"tautomer_a": "S=C1C=C(S)C=CC1", "tautomer_b": "Sc1cccc(S)c1", "delta_h_a_to_b_kj_per_mol": -93, "delta_g_a_to_b_kj_per_mol": -95}
{"tautomer_a": "S=C1C=CCC(S)=C1", "tautomer_b": "Sc1cccc(S)c1", "delta_h_a_to_b_kj_per_mol": -80, "delta_g_a_to_b_kj_per_mol": -84}
{"tautomer_a": "S=C1C=CCC(=S)C1", "tautomer_b": "Sc1cccc(S)c1", "delta_h_a_to_b_kj_per_mol": -113, "delta_g_a_to_b_kj_per_mol": -117}
{"tautomer_a": "S=C1C=CC=C(S)C1", "tautomer_b": "Sc1cccc(S)c1", "delta_h_a_to_b_kj_per_mol": -95, "delta_g_a_to_b_kj_per_mol": -94}
{"tautomer_a": "C=CCNC(O)=CC(F)(F)F", "tautomer_b": "C=CCNC(=O)CC(F)(F)F", "delta_h_a_to_b_kj_per_mol": -85, "delta_g_a_to_b_kj_per_mol": -85}
{"tautomer_a": "C=CCN=C(O)CC(F)(F)F", "tautomer_b": "C=CCNC(=O)CC(F)(F)F", "delta_h_a_to_b_kj_per_mol": -57, "delta_g_a_to_b_kj_per_mol": -59}
{"tautomer_a": "CN(CC(=O)O)C(O)=CCl", "tautomer_b": "CN(CC(=O)O)C(=O)CCl", "delta_h_a_to_b_kj_per_mol": -84, "delta_g_a_to_b_kj_per_mol": -86}
{"tautomer_a": "CN(C=C(O)O)C(O)=CCl", "tautomer_b": "CN(CC(=O)O)C(=O)CCl", "delta_h_a_to_b_kj_per_mol": -175, "delta_g_a_to_b_kj_per_mol": -176}
{"tautomer_a": "CN(C=C(O)O)C(=O)CCl", "tautomer_b": "CN(CC(=O)O)C(=O)CCl", "delta_h_a_to_b_kj_per_mol": -83, "delta_g_a_to_b_kj_per_mol": -86}
{"tautomer_a": "CCC=C(O)c1cccc(SC)c1", "tautomer_b": "CCCC(=O)c1cccc(SC)c1", "delta_h_a_to_b_kj_per_mol": -49, "delta_g_a_to_b_kj_per_mol": -49}
{"tautomer_a": "OC(=CC1CCC1)CC1CC1", "tautomer_b": "OC(=CC1CC1)CC1CCC1", "delta_h_a_to_b_kj_per_mol": -9, "delta_g_a_to_b_kj_per_mol": -8}
{"tautomer_a": "O=C(CC1CCC1)CC1CC1", "tautomer_b": "OC(=CC1CC1)CC1CCC1", "delta_h_a_to_b_kj_per_mol": 35, "delta_g_a_to_b_kj_per_mol": 37}